Bond strengths (computed, isolated molecules, 298.15 K, some bonds left out, from a machine-learned potential, ±0.6 kcal/mol)

COCC(COC(F)(F)F)OC(C)=O

bond	radicals formed	bond dissociation enthalpy (kcal/mol)
C-F	COCC(CO[C](F)F)OC(C)=O + fluorine atom, [F]	128.3
C-O	COCC(C[O])OC(C)=O + F[C](F)F	104.7
C-H	COC[C](COC(F)(F)F)OC(C)=O + hydrogen atom, [H]	100.9
C-O	COCC([O])COC(F)(F)F + acetyl radical, C[C]=O	100.4
C-H	COCC([CH]OC(F)(F)F)OC(C)=O + hydrogen atom, [H]	100.0
C-O	[CH2]C(COC)OC(C)=O + [O]C(F)(F)F	99.6
C-H	[CH2]C(=O)OC(COC)COC(F)(F)F + hydrogen atom, [H]	98.6
C-H	[CH2]OCC(COC(F)(F)F)OC(C)=O + hydrogen atom, [H]	97.4
C-C	COCC(COC(F)(F)F)O[C]=O + methyl radical, [CH3]	95.4
C-H	CO[CH]C(COC(F)(F)F)OC(C)=O + hydrogen atom, [H]	94.8
C-C	COC[CH]OC(C)=O + [CH2]OC(F)(F)F	90.5
C-O	COC[CH]COC(F)(F)F + CC([O])=O	90.1
C-O	methoxy radical, C[O] + [CH2]C(COC(F)(F)F)OC(C)=O	87.0
C-C	[CH2]OC + CC(=O)O[CH]COC(F)(F)F	86.3
C-O	methyl radical, [CH3] + CC(=O)OC(C[O])COC(F)(F)F	84.4

CC(=O)OC1CCC(O)CC1

bond	radicals formed	bond dissociation enthalpy (kcal/mol)
O-H	CC(=O)OC1CCC([O])CC1 + hydrogen atom, [H]	106.0
C-O	acetyl radical, C[C]=O + [O]C1CCC(O)CC1	100.8
C-H	CC(=O)OC1[CH]CC(O)CC1 + hydrogen atom, [H]	99.9
C-H	CC(=O)OC1C[CH]C(O)CC1 + hydrogen atom, [H]	99.8
C-H	CC(=O)O[C]1CCC(O)CC1 + hydrogen atom, [H]	99.6
C-H	[CH2]C(=O)OC1CCC(O)CC1 + hydrogen atom, [H]	98.6
C-O	CC(=O)OC1CC[CH]CC1 + hydroxyl radical, [OH]	95.9
C-H	CC(=O)OC1CC[C](O)CC1 + hydrogen atom, [H]	94.3
C-C	methyl radical, [CH3] + O=[C]OC1CCC(O)CC1	93.5
C-O	CC([O])=O + OC1CC[CH]CC1	90.8

CC(C)C=CCC(N)=O

bond	radicals formed	bond dissociation enthalpy (kcal/mol)
N-H	CC(C)C=CCC([NH])=O + hydrogen atom, [H]	112.6
C-H	CC(C)[C]=CCC(N)=O + hydrogen atom, [H]	108.6
C-H	CC(C)C=[C]CC(N)=O + hydrogen atom, [H]	108.6
C-H	[CH2]C(C)C=CCC(N)=O + hydrogen atom, [H]	101.9
C-C	isopropyl radical, C[CH]C + [CH]=CCC(N)=O	100.3
C-N	CC(C)C=CC[C]=O + amino radical, [NH2]	99.1
C-C	[CH]=CC(C)C + [CH2]C(N)=O	98.1
C-H	C[C](C)C=CCC(N)=O + hydrogen atom, [H]	82.9
C-H	CC(C)C=C[CH]C(N)=O + hydrogen atom, [H]	82.2
C-C	methyl radical, [CH3] + C[CH]C=CCC(N)=O	74.5
C-C	[CH2]C=CC(C)C + N[C]=O	73.3

COCNC(=O)c1cccc(CO)c1

bond	radicals formed	bond dissociation enthalpy (kcal/mol)
C-H	COCNC(=O)c1cc[c]c(CO)c1 + hydrogen atom, [H]	113.0
C-H	COCNC(=O)c1c[c]cc(CO)c1 + hydrogen atom, [H]	112.8
C-H	COCNC(=O)c1[c]c(CO)ccc1 + hydrogen atom, [H]	112.1
C-H	COCNC(=O)c1[c]ccc(CO)c1 + hydrogen atom, [H]	110.9
N-H	COC[N]C(=O)c1cccc(CO)c1 + hydrogen atom, [H]	107.7
O-H	COCNC(=O)c1cccc(C[O])c1 + hydrogen atom, [H]	105.0
C-C	COCN[C]=O + OCc1c[c]ccc1	100.9
C-C	COCNC(=O)c1c[c]ccc1 + [CH2]O	99.4
C-H	[CH2]OCNC(=O)c1cccc(CO)c1 + hydrogen atom, [H]	96.9
C-N	COC[NH] + O=[C]c1cccc(CO)c1	96.8
C-N	[CH2]OC + [NH]C(=O)c1cccc(CO)c1	94.7
C-H	CO[CH]NC(=O)c1cccc(CO)c1 + hydrogen atom, [H]	94.2
C-O	methyl radical, [CH3] + [O]CNC(=O)c1cccc(CO)c1	84.5
C-H	COCNC(=O)c1cccc([CH]O)c1 + hydrogen atom, [H]	83.0
C-O	methoxy radical, C[O] + [CH2]NC(=O)c1cccc(CO)c1	82.1
C-O	[CH2]c1cccc(C(=O)NCOC)c1 + hydroxyl radical, [OH]	81.6

COc1nccc(C(C)(C)C)n1

bond	radicals formed	bond dissociation enthalpy (kcal/mol)
C-H	COc1nc[c]c(C(C)(C)C)n1 + hydrogen atom, [H]	114.7
C-O	methoxy radical, C[O] + CC(C)(C)c1ccn[c]n1	107.1
C-H	COc1n[c]cc(C(C)(C)C)n1 + hydrogen atom, [H]	106.5
C-H	[CH2]C(C)(C)c1ccnc(OC)n1 + hydrogen atom, [H]	102.4
C-H	[CH2]Oc1nccc(C(C)(C)C)n1 + hydrogen atom, [H]	98.7
C-C	COc1n[c]ccn1 + tert-butyl radical, C[C](C)C	96.4
C-O	methyl radical, [CH3] + CC(C)(C)c1ccnc([O])n1	80.2

COc1ccc(S(C)(=O)=O)cc1

bond	radicals formed	bond dissociation enthalpy (kcal/mol)
C-H	COc1c[c]c(S(C)(=O)=O)cc1 + hydrogen atom, [H]	114.3
C-H	COc1[c]cc(S(C)(=O)=O)cc1 + hydrogen atom, [H]	113.0
C-H	[CH2]S(=O)(=O)c1ccc(OC)cc1 + hydrogen atom, [H]	104.1
C-O	methoxy radical, C[O] + CS(=O)(=O)c1cc[c]cc1	103.2
C-H	[CH2]Oc1ccc(S(C)(=O)=O)cc1 + hydrogen atom, [H]	98.3
C-S	COc1cc[c]cc1 + C[S](=O)=O	85.1
C-S	COc1ccc([S](=O)=O)cc1 + methyl radical, [CH3]	71.6
C-O	methyl radical, [CH3] + CS(=O)(=O)c1ccc([O])cc1	68.6

O=S(=O)(OCC(F)(F)F)c1ccccc1

bond	radicals formed	bond dissociation enthalpy (kcal/mol)
C-F	O=S(=O)(OC[C](F)F)c1ccccc1 + fluorine atom, [F]	126.5
C-H	O=S(=O)(OCC(F)(F)F)c1[c]cccc1 + hydrogen atom, [H]	115.1
C-H	O=S(=O)(OCC(F)(F)F)c1c[c]ccc1 + hydrogen atom, [H]	113.6
C-H	O=S(=O)(OCC(F)(F)F)c1cc[c]cc1 + hydrogen atom, [H]	113.3
C-H	O=S(=O)(O[CH]C(F)(F)F)c1ccccc1 + hydrogen atom, [H]	100.3
C-C	[CH2]OS(=O)(=O)c1ccccc1 + F[C](F)F	96.2
C-S	O=[S](=O)OCC(F)(F)F + phenyl radical, [c]1ccccc1	89.2
C-O	[O]S(=O)(=O)c1ccccc1 + [CH2]C(F)(F)F	85.7
O-S	O=[S](=O)c1ccccc1 + [O]CC(F)(F)F	78.7

CCCC(C)(C(=NO)NO)c1cnccc1C(O)O

bond	radicals formed	bond dissociation enthalpy (kcal/mol)
C-H	CCCC(C)(C(=NO)NO)c1cnc[c]c1C(O)O + hydrogen atom, [H]	114.1
C-H	CCCC(C)(C(=NO)NO)c1cn[c]cc1C(O)O + hydrogen atom, [H]	107.9
O-H	CCCC(C)(C(=NO)NO)c1cnccc1C([O])O + hydrogen atom, [H]	107.5
C-H	CCCC(C)(C(=NO)NO)c1[c]nccc1C(O)O + hydrogen atom, [H]	105.2
C-H	[CH2]C(CCC)(C(=NO)NO)c1cnccc1C(O)O + hydrogen atom, [H]	101.2
C-H	[CH2]CCC(C)(C(=NO)NO)c1cnccc1C(O)O + hydrogen atom, [H]	100.3
C-C	CCCC(C)(C(=NO)NO)c1[c]ccnc1 + O[CH]O	99.6
C-H	CC[CH]C(C)(C(=NO)NO)c1cnccc1C(O)O + hydrogen atom, [H]	96.4
C-H	C[CH]CC(C)(C(=NO)NO)c1cnccc1C(O)O + hydrogen atom, [H]	95.9
C-C	CCC[C](C)c1cnccc1C(O)O + ON=[C]NO	88.6
C-C	methyl radical, [CH3] + [CH2]CC(C)(C(=NO)NO)c1cnccc1C(O)O	87.4
C-C	ethyl radical, [CH2]C + [CH2]C(C)(C(=NO)NO)c1cnccc1C(O)O	86.9
C-C	CCC[C](C)C(=NO)NO + OC(O)c1[c]cncc1	85.5
C-O	CCCC(C)(C(=NO)NO)c1cnccc1[CH]O + hydroxyl radical, [OH]	85.2
C-H	CCCC(C)(C(=NO)NO)c1cnccc1[C](O)O + hydrogen atom, [H]	85.2
N-H	CCCC(C)(C([N]O)=NO)c1cnccc1C(O)O + hydrogen atom, [H]	83.8
C-N	CCCC(C)([C]=NO)c1cnccc1C(O)O + [NH]O	81.1
O-H	CCCC(C)(C(=NO)N[O])c1cnccc1C(O)O + hydrogen atom, [H]	74.6
C-C	[CH2]CC + C[C](C(=NO)NO)c1cnccc1C(O)O	68.7
C-C	CCC[C](C(=NO)NO)c1cnccc1C(O)O + methyl radical, [CH3]	68.5
N-O	CCCC(C)(C(=[N])NO)c1cnccc1C(O)O + hydroxyl radical, [OH]	63.9
N-O	CCCC(C)(C([NH])=NO)c1cnccc1C(O)O + hydroxyl radical, [OH]	47.2